**Conformers of CC(C)[C@@H]1CC[C@H]1CCl (calculated, isolated molecules, atoms numbered as in the SMILES, hydrogens last, from a machine-learned potential, ±0.4 kJ/mol)**

conformer: shape | ΔE (kJ/mol)
1: C1-C2-C4-C5 -66°; C6-C7-C8-Cl9 -67° | 0.0
2: C1-C2-C4-C5 174°; C6-C7-C8-Cl9 -176° | 6.1
3: C1-C2-C4-C5 -66°; C6-C7-C8-Cl9 -69° | 6.3
4: C1-C2-C4-C5 56°; C6-C7-C8-Cl9 -66° | 6.6